# Enthalpies of isomers of C4HF3O4 (computed, isolated molecules, 298.15 K, ±0.02 eV)

isomer	enthalpy above the lowest of these (eV)
O=C(O)C(=O)C(=O)C(F)(F)F	0.000
O=CC(=O)C(=O)OC(F)(F)F	0.139